**Computed conformers (gas phase, atoms numbered as in the SMILES, hydrogens last, ±0.1 kcal/mol)**

**C=C/C=C(/OC(F)(F)F)C(=O)CCl**

conformer: shape | relative energy (kcal/mol)
1: C1-C2-C3-C4 -180°; C3-C4-O5-C6 89°; C4-O5-C6-F7 55°; C3-C4-C10-O11 -20°; C4-C10-C12-Cl13 -66° | 0.00
2: C1-C2-C3-C4 179°; C3-C4-O5-C6 34°; C4-O5-C6-F7 45°; C3-C4-C10-O11 19°; C4-C10-C12-Cl13 64° | 0.63
3: C1-C2-C3-C4 -176°; C3-C4-O5-C6 91°; C4-O5-C6-F7 171°; C3-C4-C10-O11 169°; C4-C10-C12-Cl13 -70° | 3.78

**CC(=O)C[P@@](C)c1nc(NC(C)=O)nc(S(C)(=O)=O)c1S(C)(=O)=O**

1: C1-C2-C4-P5 176°; C2-C4-P5-C6 -163°; C4-P5-C7-N8 -20°; N8-C9-N10-C11 11°; C9-N10-C11-C12 180° | 0.00
2: C1-C2-C4-P5 -172°; C2-C4-P5-C6 -67°; C4-P5-C7-N8 -130°; N8-C9-N10-C11 -177°; C9-N10-C11-C12 -1° | 1.48
3: C1-C2-C4-P5 -54°; C2-C4-P5-C6 -167°; C4-P5-C7-N8 -13°; N8-C9-N10-C11 -173°; C9-N10-C11-C12 1° | 2.66
4: C1-C2-C4-P5 88°; C2-C4-P5-C6 83°; C4-P5-C7-N8 -78°; N8-C9-N10-C11 160°; C9-N10-C11-C12 176° | 3.47
5: C1-C2-C4-P5 85°; C2-C4-P5-C6 173°; C4-P5-C7-N8 -18°; N8-C9-N10-C11 14°; C9-N10-C11-C12 -178° | 4.60

**O=C(NC1CCCC1)[C@@]12CSCC[C@H]1CCCN2**

1: O1-C2-N3-C4 -6°; C2-N3-C4-C5 -81°; O1-C2-C9-C10 -108°; C2 on C9 axial; N18 on C9 equatorial; C15 on C14 equatorial; C2 on C9 axial; C10 on C9 equatorial; C13 on C14 equatorial | 0.00
2: O1-C2-N3-C4 -1°; C2-N3-C4-C5 -165°; O1-C2-C9-C10 -108°; C2 on C9 axial; N18 on C9 equatorial; C15 on C14 equatorial; C2 on C9 axial; C10 on C9 equatorial; C13 on C14 equatorial | 0.22
3: O1-C2-N3-C4 -8°; C2-N3-C4-C5 -73°; O1-C2-C9-C10 89°; C2 on C9 axial; N18 on C9 equatorial; C15 on C14 equatorial; C2 on C9 axial; C10 on C9 equatorial; C13 on C14 equatorial | 1.87
4: O1-C2-N3-C4 -6°; C2-N3-C4-C5 -170°; O1-C2-C9-C10 106°; C2 on C9 axial; N18 on C9 equatorial; C15 on C14 equatorial; C2 on C9 axial; C10 on C9 equatorial; C13 on C14 equatorial | 1.91
5: O1-C2-N3-C4 -7°; C2-N3-C4-C5 -166°; O1-C2-C9-C10 105°; C2 on C9 axial; N18 on C9 equatorial; C15 on C14 equatorial; C2 on C9 axial; C10 on C9 equatorial; C13 on C14 equatorial | 2.54

**COCC(=S)CCO**

1: C1-O2-C3-C4 178°; O2-C3-C4-S5 137°; C3-C4-C6-C7 99°; C4-C6-C7-O8 -78°; C6-C7-O8-H18 35°; hydrogen bond O8-H···O2 1.89 Å | 0.00
2: C1-O2-C3-C4 -73°; O2-C3-C4-S5 145°; C3-C4-C6-C7 -51°; C4-C6-C7-O8 87°; C6-C7-O8-H18 -37°; hydrogen bond O8-H···O2 1.88 Å | 0.04
3: C1-O2-C3-C4 -177°; O2-C3-C4-S5 -148°; C3-C4-C6-C7 58°; C4-C6-C7-O8 52°; C6-C7-O8-H18 54° | 0.39
4: C1-O2-C3-C4 69°; O2-C3-C4-S5 -142°; C3-C4-C6-C7 97°; C4-C6-C7-O8 74°; C6-C7-O8-H18 -43° | 0.50
5: C1-O2-C3-C4 74°; O2-C3-C4-S5 -139°; C3-C4-C6-C7 49°; C4-C6-C7-O8 57°; C6-C7-O8-H18 179° | 0.93

**C=C(C)[C@@H]1O[C@@H]1c1ccc(C#N)cc1**

1: C1-C2-C4-O5 -16°; O5-C6-C7-C8 179° | 0.00
2: C1-C2-C4-O5 -152°; O5-C6-C7-C8 25° | 1.48

**CC(=O)c1cnccc1S(=O)(=O)[C@@]1(N)CCC[C@@H](OC(F)(F)F)C1**

1: C1-C2-C4-C5 84°; C8-C9-S10-O11 -157°; C9-S10-C13-N14 -180°; S10-C13-N14-H31 -61°; C17-C18-O19-C20 -120°; S10 on C13 equatorial; N14 on C13 axial; O19 on C18 equatorial | 0.00
2: C1-C2-C4-C5 87°; C8-C9-S10-O11 -159°; C9-S10-C13-N14 -64°; S10-C13-N14-H31 -52°; C17-C18-O19-C20 -112°; S10 on C13 equatorial; N14 on C13 axial; O19 on C18 equatorial | 0.39
3: C1-C2-C4-C5 -86°; C8-C9-S10-O11 27°; C9-S10-C13-N14 62°; S10-C13-N14-H31 -69°; C17-C18-O19-C20 -135°; S10 on C13 equatorial; N14 on C13 axial; O19 on C18 equatorial | 0.48
4: C1-C2-C4-C5 82°; C8-C9-S10-O11 -156°; C9-S10-C13-N14 64°; S10-C13-N14-H31 57°; C17-C18-O19-C20 84°; S10 on C13 equatorial; N14 on C13 axial; O19 on C18 equatorial | 1.45
5: C1-C2-C4-C5 85°; C8-C9-S10-O11 -157°; C9-S10-C13-N14 178°; S10-C13-N14-H31 60°; C17-C18-O19-C20 42°; S10 on C13 equatorial; N14 on C13 axial; O19 on C18 equatorial | 2.70